**Isomers, computed (gas phase, 298.15 K, machine-learned potential, ±0.2 kcal/mol)**

**C18H28N2O2S**

isomer: relative enthalpy (kcal/mol)
- CNc1cccc(SC)c1OC(=O)[C@@H]1CCC[C@H](N(C)C)[C@H]1C: 0.0
- CNc1cccc(SC)c1OC(=O)[C@@H]1CCC[C@@H](N(C)C)[C@H]1C: 5.0
- CNc1cccc(SC)c1OC(=O)[C@@H]1CCC[C@H](N(C)C)[C@@H]1C: 3.0
- CNc1cccc(SC)c1OC(=O)[C@@H]1CCC[C@@H](N(C)C)[C@@H]1C: 0.8

**C12H14O2**

- C=CO[C@@H](/C=C\c1ccco1)C(=C)C: 1.5
- C=CO[C@@H](/C=C/c1ccco1)C(=C)C: 0.0

**C6H11NO**

- CCC/N=C/CC=O: 20.7
- C=CCCCC(N)=O: 0.0
- COCCCCC#N: 17.6
- CCC/C=N/CC=O: 21.6
- NCC/C=C\CC=O: 23.2
- C=CC/C=N/CCO: 32.4
- OC/C=N/CC1CC1: 37.9
- C=CC/N=C/CCO: 31.2
- CC/C=N/CC(C)=O: 13.8
- OC/N=C/CC1CC1: 37.7
- C=CC/N=C/COC: 45.7
- CC/N=C/CC(C)=O: 13.6

**C5H6N2O2**

- CC#C/C=N\C[N+](=O)[O-]: 0.0
- CC#C/C=N/C[N+](=O)[O-]: 0.8

**C7H8O2**

- C#C/C=C\COC(C)=O: 0.0
- C#C/C=C/COC(C)=O: 0.3

**C7H11F2NOS**

- FC(F)N1C[C@@H]2CCCS[C@H]2O1: 3.7
- FC(F)N1C[C@@H]2CCCS[C@@H]2O1: 0.0